# Conformers (computed, gas phase, atoms numbered as in the SMILES, hydrogens last, machine-learned potential, ±0.4 kJ/mol)

## C(=C\[C@H]1CCc2ccccc21)/[C@H]1CCNN1

conformer: shape | energy above the lowest (kJ/mol)
- 1: C1-C2-C3-C4 121°; C2-C1-C12-C13 9° | 0.0
- 2: C1-C2-C3-C4 121°; C2-C1-C12-C13 -133° | 1.3
- 3: C1-C2-C3-C4 -113°; C2-C1-C12-C13 -132° | 3.3
- 4: C1-C2-C3-C4 125°; C2-C1-C12-C13 9° | 3.8
- 5: C1-C2-C3-C4 127°; C2-C1-C12-C13 -130° | 4.8

## C(=C\[C@@H]1CCNN1)/[C@H]1CCc2ccccc21

- 1: C1-C2-C3-C4 -130°; C2-C1-C8-C9 -108° | 0.0
- 2: C1-C2-C3-C4 -7°; C2-C1-C8-C9 11° | 7.3
- 3: C1-C2-C3-C4 133°; C2-C1-C8-C9 8° | 7.7
- 4: C1-C2-C3-C4 133°; C2-C1-C8-C9 -95° | 7.9
- 5: C1-C2-C3-C4 129°; C2-C1-C8-C9 -2° | 8.7

## CC#C[C@](N)(O)CC1CCC1

- 1: C3-C4-N5-H15 -58°; C3-C4-O6-H17 -56°; C3-C4-C7-C8 59°; C4-C7-C8-C9 178° | 0.0
- 2: C3-C4-N5-H15 -176°; C3-C4-O6-H17 -55°; C3-C4-C7-C8 60°; C4-C7-C8-C9 73° | 0.0
- 3: C3-C4-N5-H15 -57°; C3-C4-O6-H17 -50°; C3-C4-C7-C8 -59°; C4-C7-C8-C9 -177° | 0.6
- 4: C3-C4-N5-H15 -169°; C3-C4-O6-H17 46°; C3-C4-C7-C8 -177°; C4-C7-C8-C9 -70° | 2.6
- 5: C3-C4-N5-H15 -47°; C3-C4-O6-H17 165°; C3-C4-C7-C8 58°; C4-C7-C8-C9 177° | 2.8

## CN(/C=C/[SiH3])Cc1cccs1

- 1: C1-N2-C3-C4 -8°; C1-N2-C6-C7 -60°; N2-C6-C7-C8 120° | 0.0
- 2: C1-N2-C3-C4 -7°; C1-N2-C6-C7 -66°; N2-C6-C7-C8 -32° | 1.9
- 3: C1-N2-C3-C4 9°; C1-N2-C6-C7 -70°; N2-C6-C7-C8 -32° | 4.8

## CN(/C=C\[SiH3])Cc1cccs1

- 1: C1-N2-C3-C4 -9°; C1-N2-C6-C7 -61°; N2-C6-C7-C8 121° | 0.0
- 2: C1-N2-C3-C4 -11°; C1-N2-C6-C7 65°; N2-C6-C7-C8 -134° | 0.8
- 3: C1-N2-C3-C4 -7°; C1-N2-C6-C7 -68°; N2-C6-C7-C8 -29° | 1.5
- 4: C1-N2-C3-C4 -8°; C1-N2-C6-C7 -65°; N2-C6-C7-C8 -73° | 2.4
- 5: C1-N2-C3-C4 166°; C1-N2-C6-C7 -65°; N2-C6-C7-C8 -49° | 4.5

## CS[C@H]1CC[C@H]2[C@@H](CC(=O)c3cc(B(O)O)cs3)NC[C@@H]2NC1

- 1: C1-S2-C3-C4 156°; C6-C7-C8-C9 -80°; C7-C8-C9-O10 -49°; C8-C9-C11-C12 -11°; C12-C13-B14-O15 167° | 0.0
- 2: C1-S2-C3-C4 -179°; C6-C7-C8-C9 -178°; C7-C8-C9-O10 9°; C8-C9-C11-C12 4°; C12-C13-B14-O15 3° | 5.6
- 3: C1-S2-C3-C4 -74°; C6-C7-C8-C9 179°; C7-C8-C9-O10 -86°; C8-C9-C11-C12 3°; C12-C13-B14-O15 -177° | 6.5
- 4: C1-S2-C3-C4 72°; C6-C7-C8-C9 -179°; C7-C8-C9-O10 68°; C8-C9-C11-C12 2°; C12-C13-B14-O15 -26° | 14.7
- 5: C1-S2-C3-C4 164°; C6-C7-C8-C9 -84°; C7-C8-C9-O10 -18°; C8-C9-C11-C12 176°; C12-C13-B14-O15 158° | 19.8